# Geometry and vibrations of C/C(=C/C(F)F)c1ccccc1SCNO, C11H13F2NOS (computed, gas phase, Å, at the energy minimum)

Vibrational wavenumbers, cm⁻¹: 37, 64, 68, 84, 115, 134, 148, 163, 178, 187, 213, 235, 280, 296, 300, 388, 410, 416, 433, 479, 487, 498, 552, 576, 610, 618, 680, 752, 770, 775, 790, 860, 883, 892, 960, 972, 1003, 1024, 1040, 1049, 1054, 1064, 1069, 1082, 1116, 1130, 1148, 1177, 1178, 1236, 1243, 1287, 1297, 1309, 1361, 1367, 1411, 1415, 1430, 1466, 1483, 1487, 1499, 1504, 1511, 1608, 1635, 1719, 3031, 3034, 3102, 3130, 3134, 3153, 3171, 3180, 3186, 3198, 3211, 3481, 3794
Zero-point energy: 595 kJ/mol
Entropy at 298.15 K (vibrations below 60 cm^-1 counted as 60): 530.6 J/(mol K)
Rotational constants (GHz): 0.540, 0.440, 0.328

29
C/C(=C/C(F)F)c1ccccc1SCNO
C 0.340 1.901 1.413
C -0.167 -0.532 1.273
F 1.326 2.303 2.265
H 0.807 -1.439 -3.215
S -1.439 -1.224 -1.652
H -0.896 0.743 2.786
H -1.498 -1.537 2.626
C -0.855 -1.766 1.779
O -2.460 2.477 -0.776
H 3.238 -1.303 -2.807
H -1.964 2.887 -0.060
C 2.103 -0.584 0.298
C -0.291 0.647 1.892
C 3.012 -0.801 -0.729
H -2.382 0.065 0.175
N -1.587 1.413 -1.183
C 2.546 -1.135 -1.994
H -1.527 1.517 -2.191
H -3.294 0.142 -1.343
H -0.114 -2.504 2.088
C -2.294 0.175 -0.901
C 0.261 -1.017 -1.191
F -0.593 2.913 1.430
H 4.072 -0.707 -0.541
H 0.746 1.844 0.408
H -1.452 -2.221 0.989
C 0.726 -0.705 0.096
H 2.457 -0.327 1.288
C 1.179 -1.224 -2.223